Bonds broken and formed, computed (isolated molecules, 298.15 K, bond dissociation enthalpies in kcal/mol, ±0.6 kcal/mol)

CC(C)c1c[nH]c2cc(S(C)(=O)=O)ccc12 + CCl (chloromethane) → CS(C)(=O)=O (dimethyl sulfone) + CC(C)c1c[nH]c2cc(Cl)ccc12: ΔH -0.3 kcal/mol
  broken: S-C in CC(C)c1c[nH]c2cc(S(C)(=O)=O)ccc12 85.2, C-Cl in CCl (chloromethane) 83.6
  formed: S-C in CS(C)(=O)=O (dimethyl sulfone) 72.3, C-Cl in CC(C)c1c[nH]c2cc(Cl)ccc12 96.8

CC(C)c1ccc2c(-c3ccccc3)c[nH]c2c1 + F (hydrogen fluoride) → CF (fluoromethane) + CCc1ccc2c(-c3ccccc3)c[nH]c2c1: ΔH 15.1 kcal/mol
  broken: C-C in CC(C)c1ccc2c(-c3ccccc3)c[nH]c2c1 75.6, F-H in F (hydrogen fluoride) 136.3
  formed: C-F in CF (fluoromethane) 110.3, C-H in CCc1ccc2c(-c3ccccc3)c[nH]c2c1 86.5

CC(C)c1ccc2c(C(N)=O)c[nH]c2c1 + F (hydrogen fluoride) → NF + CC(C)c1ccc2c(C=O)c[nH]c2c1: ΔH 72.7 kcal/mol
  broken: N-C in CC(C)c1ccc2c(C(N)=O)c[nH]c2c1 96.1, F-H in F (hydrogen fluoride) 136.3
  formed: N-F in NF 69.7, C-H in CC(C)c1ccc2c(C=O)c[nH]c2c1 90.0

CC(C)c1ccc2c(CO)c[nH]c2c1 + CCl (chloromethane) → CC(C)(C)c1ccc2c(CO)c[nH]c2c1 + Cl (hydrogen chloride): ΔH -8.5 kcal/mol
  broken: C-H in CC(C)c1ccc2c(CO)c[nH]c2c1 86.4, C-Cl in CCl (chloromethane) 83.6
  formed: C-C in CC(C)(C)c1ccc2c(CO)c[nH]c2c1 75.5, H-Cl in Cl (hydrogen chloride) 103.0